**Enthalpies of isomers (calculated, gas phase, 298.15 K)**

C6H8N2O2 (±0.02 eV)

isomer: enthalpy above the lowest of these (eV)
C#C[C@H]1CCN([N+](=O)[O-])C1: 5.502
C#CN1CC[C@H]([N+](=O)[O-])C1: 5.390
C#C[C@H](N)C(=O)NCC=O: 2.348
C#CCNC(=O)[C@H](N)C=O: 2.233
N#CN1CCO[C@H](C=O)C1: 2.027
N#CCCOCOCC#N: 1.949
C=CCOC(=O)[C@H](N)C#N: 1.513
N#C[C@H]1CN(C=O)CCO1: 1.229
C=CCNC(=O)OCC#N: 1.144
C=CCOC(=O)NCC#N: 1.099
N#CN1CC[C@H](C(=O)O)C1: 0.678
N#C[C@H]1CCN(C(=O)O)C1: 0.000

C8H9NO (±0.02 eV)

N#C[C@H](C=O)/C=C/C1CC1: 1.505
Oc1ccc(C2CC2)cn1: 0.000

C7H11F2NO2 (±0.01 eV)

COC(=O)CN(C)/C=C\C(F)F: 0.196
COC(=O)CN(C)/C=C/C(F)F: 0.000

C5H9BrO2 (±0.016 eV)

O=C(CBr)CCCO: 1.054
CCCOC(=O)CBr: 0.630
CCCC(=O)OCBr: 0.574
CC(C)OC(=O)CBr: 0.461
C[C@H](CBr)CC(=O)O: 0.000

C8H14FNO (±0.009 eV)

C=C(CO/C=C\CF)N(C)C: 0.038
C=C(CO/C=C/CF)N(C)C: 0.000

C14H13NO2 (±0.03 eV)

C=CO[C@H](/C=C/c1ccco1)c1ccncc1: 2.036
C=CC[C@H](O)/C=C/C(=O)c1ccc(C#N)cc1: 1.236
Nc1ccc(CC(=O)/C=C/c2ccco2)cc1: 0.692
O=C(Cc1ccccc1)[C@H](O)c1ccncc1: 0.000

C5H12N2S (±0.008 eV)

C/N=C(/CCN)SC: 0.027
C/N=C(\CCN)SC: 0.000

C10H14O2 (±0.02 eV)

C=C/C=C(\COC)C(=O)C1CC1: 2.016
C=CC[C@H]1C[C@@H]1/C=C\OC(C)=O: 1.249
COCCCOc1ccccc1: 0.486
OCCCCOc1ccccc1: 0.061
COc1ccc(CCO)c(C)c1: 0.000